Reaction enthalpies from bond strengths (computed, gas phase, 298.15 K, bond dissociation enthalpies in kcal/mol, from a machine-learned potential, ±0.4 kcal/mol):

c1cnoc1 + bromine, BrBr → hydrogen bromide, Br + Brc1ccon1; broken H-C in c1cnoc1 117.2, Br-Br in bromine, BrBr 46.0; formed H-Br in hydrogen bromide, Br 87.2, C-Br in Brc1ccon1 83.1; ΔH 163.2 - 170.3 = -7.1 kcal/mol